Calculated conformers (isolated molecules, atoms numbered as in the SMILES, hydrogens last, machine-learned potential, ±0.004 eV)

c1nc(CN[C@@H]2CC[C@H]2O[C@@H]2CCS[C@@H]3NCNC[C@@H]23)n[nH]1:

conformer: shape, ΔE (eV)
1: N2-C3-C4-N5 -56°; C3-C4-N5-C6 -61°; C4-N5-C6-C7 -74°; C8-C9-O10-C11 -180°; C9-O10-C11-C12 53°, 0.000
2: N2-C3-C4-N5 108°; C3-C4-N5-C6 177°; C4-N5-C6-C7 -70°; C8-C9-O10-C11 -163°; C9-O10-C11-C12 -79°, 0.052
3: N2-C3-C4-N5 114°; C3-C4-N5-C6 -64°; C4-N5-C6-C7 -89°; C8-C9-O10-C11 42°; C9-O10-C11-C12 -105°, 0.057
4: N2-C3-C4-N5 60°; C3-C4-N5-C6 62°; C4-N5-C6-C7 -77°; C8-C9-O10-C11 -96°; C9-O10-C11-C12 -172°, 0.061
5: N2-C3-C4-N5 -49°; C3-C4-N5-C6 172°; C4-N5-C6-C7 -70°; C8-C9-O10-C11 175°; C9-O10-C11-C12 -167°, 0.070

CS[C@@H]1CCCC[C@@H]1C(=O)NC1CSC1:

1: C1-S2-C3-C4 -177°; C7-C8-C9-O10 26°; C8-C9-N11-C12 -176°; C9-N11-C12-C13 99°; S2 on C3 equatorial; C9 on C8 axial, 0.000
2: C1-S2-C3-C4 -76°; C7-C8-C9-O10 -40°; C8-C9-N11-C12 169°; C9-N11-C12-C13 142°; S2 on C3 equatorial; C9 on C8 axial, 0.014
3: C1-S2-C3-C4 -80°; C7-C8-C9-O10 67°; C8-C9-N11-C12 175°; C9-N11-C12-C13 -77°; S2 on C3 axial; C9 on C8 equatorial, 0.031
4: C1-S2-C3-C4 -75°; C7-C8-C9-O10 1°; C8-C9-N11-C12 170°; C9-N11-C12-C13 -78°; S2 on C3 axial; C9 on C8 equatorial, 0.075
5: C1-S2-C3-C4 -75°; C7-C8-C9-O10 -5°; C8-C9-N11-C12 167°; C9-N11-C12-C13 -90°; S2 on C3 axial; C9 on C8 equatorial, 0.076

CS[C@@H]1CCCC[C@H]1C(=O)NC1CSC1:

1: C1-S2-C3-C4 -144°; C7-C8-C9-O10 51°; C8-C9-N11-C12 -174°; C9-N11-C12-C13 99°; S2 on C3 equatorial; C9 on C8 equatorial, 0.000
2: C1-S2-C3-C4 -78°; C7-C8-C9-O10 59°; C8-C9-N11-C12 -171°; C9-N11-C12-C13 101°; S2 on C3 equatorial; C9 on C8 equatorial, 0.039
3: C1-S2-C3-C4 56°; C7-C8-C9-O10 60°; C8-C9-N11-C12 -171°; C9-N11-C12-C13 92°; S2 on C3 equatorial; C9 on C8 equatorial, 0.064
4: C1-S2-C3-C4 -69°; C7-C8-C9-O10 125°; C8-C9-N11-C12 -178°; C9-N11-C12-C13 -58°; S2 on C3 axial; C9 on C8 axial, 0.165
5: C1-S2-C3-C4 -82°; C7-C8-C9-O10 59°; C8-C9-N11-C12 -13°; C9-N11-C12-C13 92°; S2 on C3 equatorial; C9 on C8 equatorial, 0.181

C=C(C)CC(=O)/N=C/C(C)C:

1: C1-C2-C4-C5 109°; C2-C4-C5-O6 103°; C4-C5-N7-C8 119°; N7-C8-C9-C10 3°, 0.000
2: C1-C2-C4-C5 114°; C2-C4-C5-O6 111°; C4-C5-N7-C8 120°; N7-C8-C9-C10 116°, 0.006
3: C1-C2-C4-C5 113°; C2-C4-C5-O6 6°; C4-C5-N7-C8 134°; N7-C8-C9-C10 122°, 0.008
4: C1-C2-C4-C5 -112°; C2-C4-C5-O6 -2°; C4-C5-N7-C8 -133°; N7-C8-C9-C10 -118°, 0.015
5: C1-C2-C4-C5 -86°; C2-C4-C5-O6 129°; C4-C5-N7-C8 122°; N7-C8-C9-C10 -6°, 0.018